# Geometry (calculated, isolated molecules, Å, at the energy minimum)

27
C11H12F2N2
N 2.6115 1.0491 -0.4465
H 1.4557 -0.2872 2.6991
N -0.6374 1.4518 0.7099
C -0.5333 -1.0666 -0.7652
H -0.0886 0.5135 3.0451
C -1.8849 -0.8885 -1.0642
C -2.3417 -0.9985 -2.3732
C -0.1026 -1.4749 -3.1107
C 0.8281 0.5713 2.4592
C 0.3523 -1.3648 -1.8017
H -1.8043 -1.3776 -4.4167
H -3.3918 -0.8611 -2.5894
C 0.4448 0.5192 0.9745
C -0.0379 -0.9096 0.6458
C 1.5901 1.8004 2.8836
H -0.3734 2.3960 0.9562
H -0.8403 -1.1293 1.3507
H 0.7840 -1.6011 0.8350
C 1.6587 0.8062 0.1640
H 1.4025 -1.5079 -1.5842
C -1.4503 -1.2901 -3.3995
H -2.5791 -0.6630 -0.2653
H 0.5949 -1.7079 -3.9025
H -0.8835 1.4333 -0.2718
F 1.8717 1.7112 4.2076
H 2.5237 1.9537 2.3445
F 0.8311 2.9224 2.7159

Structure: N#C[C@@](N)(Cc1ccccc1)CC(F)F

21
C8H8N2O3
H -3.5759 -0.5754 1.3698
O -1.5781 -0.0882 1.1221
H -0.3045 1.9666 -1.7224
C -0.7610 -2.0967 0.5877
C 0.8093 -0.0203 0.6923
H 1.3238 2.9488 -0.2929
H -0.0705 -2.8724 0.3076
H -2.7721 -3.1053 0.7290
N -0.0950 1.7652 -0.7534
C 0.9476 0.7488 -0.6437
C -0.4499 -0.7946 0.7967
N 0.8370 -0.9318 -2.6603
H 1.6596 -0.6933 0.7741
C -2.6122 -0.9775 1.1197
O 3.3551 0.8163 -0.7264
C -2.1723 -2.2163 0.8012
H 0.8711 0.7118 1.4993
O 2.2770 2.7327 -0.3289
C 0.9223 -0.2038 -1.7663
C 2.3379 1.4316 -0.5969
H -0.9494 1.4536 -0.3083

Structure: N#C[C@@](N)(Cc1ccco1)C(=O)O

25
C10H12N2S
H -1.6411 -1.2979 1.4966
C 0.2282 1.0357 0.0201
H 4.2126 0.3960 2.9041
H -2.5089 1.1342 0.1292
H 2.6033 -0.1788 -1.0866
H 0.3329 1.3504 -1.0184
H -0.2337 1.8527 0.5745
C 2.6357 0.1216 -0.0498
C -0.2468 -1.2340 -0.7890
H 4.6900 -0.5082 0.4841
H -4.1477 -0.4931 -0.7862
C -0.7700 -0.1390 0.0670
S 1.9642 1.0525 2.2270
C -3.1074 -0.6510 -1.0230
C 3.5382 0.4014 2.0650
H -0.0841 -0.9141 1.8352
H -1.6781 -0.0657 -2.6065
H -2.8052 -1.6845 -1.1145
N 0.1529 -2.0959 -1.4499
C -2.4203 0.3341 -1.9308
C -2.1105 0.3231 -0.4649
C 1.5771 0.7160 0.5831
C 3.7608 -0.0603 0.7994
N -0.9504 -0.5600 1.4481
H -2.9917 1.1649 -2.3137

Structure: N#C[C@@](N)(Cc1cccs1)C1CC1